Bond lengths and angles (calculated, gas phase, atoms numbered as in the SMILES, hydrogens last)

**O=S(=O)(N[C@@H]1CCc2scnc21)[C@@H]1SCN[C@H]2CCCC[C@H]21**

| bond | length (Å) |
| --- | --- |
| O1=S2 | 1.431 |
| S2=O3 | 1.430 |
| S2-N4 | 1.632 |
| N4-C5 | 1.458 |
| C5-C6 | 1.551 |
| C6-C7 | 1.550 |
| C7-C8 | 1.497 |
| C8:S9 | 1.708 |
| S9:C10 | 1.733 |
| C10:N11 | 1.303 |
| N11:C12 | 1.369 |
| S2-C13 | 1.798 |
| C13-S14 | 1.805 |
| S14-C15 | 1.840 |
| C15-N16 | 1.434 |
| N16-C17 | 1.463 |
| C17-C18 | 1.525 |
| C18-C19 | 1.525 |
| C19-C20 | 1.524 |
| C20-C21 | 1.525 |
| C21-C22 | 1.530 |
| C12-C5 | 1.504 |
| C22-C13 | 1.536 |
| C12:C8 | 1.358 |
| C22-C17 | 1.542 |
| N4-H23 | 1.012 |
| C5-H24 | 1.090 |
| C6-H25 | 1.090 |
| C6-H26 | 1.087 |
| C7-H27 | 1.091 |
| C7-H28 | 1.088 |
| C10-H29 | 1.079 |
| C13-H30 | 1.091 |
| C15-H31 | 1.088 |
| C15-H32 | 1.087 |
| N16-H33 | 1.012 |
| C17-H34 | 1.091 |
| C18-H35 | 1.093 |
| C18-H36 | 1.090 |
| C19-H37 | 1.091 |
| C19-H38 | 1.094 |
| C20-H39 | 1.091 |
| C20-H40 | 1.094 |
| C21-H41 | 1.092 |
| C21-H42 | 1.094 |
| C22-H43 | 1.095 |

| angle | value (degrees) |
| --- | --- |
| O1-S2-O3 | 120.9 |
| O1-S2-N4 | 106.8 |
| O1-S2-C13 | 107.2 |
| O3-S2-N4 | 106.2 |
| O3-S2-C13 | 108.5 |
| N4-S2-C13 | 106.6 |
| S2-N4-C5 | 121.8 |
| N4-C5-C6 | 110.5 |
| N4-C5-C12 | 116.4 |
| C6-C5-C12 | 101.4 |
| C5-C6-C7 | 107.7 |
| C6-C7-C8 | 101.0 |
| C7-C8-S9 | 137.3 |
| C7-C8-C12 | 113.1 |

**O=S(=O)(N[C@@H]1CCc2scnc21)[C@H]1SCN[C@@H]2CCCC[C@@H]21**

| bond | length (Å) |
| --- | --- |
| O1=S2 | 1.432 |
| S2=O3 | 1.428 |
| S2-N4 | 1.638 |
| N4-C5 | 1.478 |
| C5-C6 | 1.544 |
| C6-C7 | 1.549 |
| C7-C8 | 1.497 |
| C8:S9 | 1.704 |
| S9:C10 | 1.733 |
| C10:N11 | 1.302 |
| N11:C12 | 1.368 |
| S2-C13 | 1.799 |
| C13-S14 | 1.803 |
| S14-C15 | 1.842 |
| C15-N16 | 1.432 |
| N16-C17 | 1.464 |
| C17-C18 | 1.525 |
| C18-C19 | 1.526 |
| C19-C20 | 1.524 |
| C20-C21 | 1.525 |
| C21-C22 | 1.530 |
| C12-C5 | 1.500 |
| C22-C13 | 1.536 |
| C12:C8 | 1.358 |
| C22-C17 | 1.541 |
| N4-H23 | 1.012 |
| C5-H24 | 1.092 |
| C6-H25 | 1.088 |
| C6-H26 | 1.090 |
| C7-H27 | 1.088 |
| C7-H28 | 1.091 |
| C10-H29 | 1.079 |
| C13-H30 | 1.093 |
| C15-H31 | 1.088 |
| C15-H32 | 1.087 |
| N16-H33 | 1.012 |
| C17-H34 | 1.091 |
| C18-H35 | 1.093 |
| C18-H36 | 1.090 |
| C19-H37 | 1.094 |
| C19-H38 | 1.091 |
| C20-H39 | 1.094 |
| C20-H40 | 1.091 |
| C21-H41 | 1.094 |
| C21-H42 | 1.092 |
| C22-H43 | 1.095 |

| angle | value (degrees) |
| --- | --- |
| O1-S2-O3 | 120.4 |
| O1-S2-N4 | 104.8 |
| O1-S2-C13 | 109.6 |
| O3-S2-N4 | 108.5 |
| O3-S2-C13 | 106.8 |
| N4-S2-C13 | 105.9 |
| S2-N4-C5 | 123.8 |
| N4-C5-C6 | 108.3 |
| N4-C5-C12 | 113.3 |
| C6-C5-C12 | 100.6 |
| C5-C6-C7 | 106.3 |
| C6-C7-C8 | 100.1 |
| C7-C8-S9 | 138.1 |
| C7-C8-C12 | 112.6 |

**CC(C)c1cnncc1NN**

| bond | length (Å) |
| --- | --- |
| C1-C2 | 1.524 |
| C2-C3 | 1.532 |
| C2-C4 | 1.509 |
| C4:C5 | 1.390 |
| C5:N6 | 1.335 |
| N6:N7 | 1.327 |
| N7:C8 | 1.329 |
| C8:C9 | 1.401 |
| C9-N10 | 1.382 |
| N10-N11 | 1.408 |
| C9:C4 | 1.398 |
| C1-H12 | 1.089 |
| C1-H13 | 1.089 |
| C1-H14 | 1.090 |
| C2-H15 | 1.097 |
| C3-H16 | 1.090 |
| C3-H17 | 1.089 |
| C3-H18 | 1.090 |
| C5-H19 | 1.081 |
| C8-H20 | 1.081 |
| N10-H21 | 1.005 |
| N11-H22 | 1.015 |
| N11-H23 | 1.011 |

| angle | value (degrees) |
| --- | --- |
| C1-C2-C3 | 110.3 |
| C1-C2-C4 | 113.5 |
| C3-C2-C4 | 110.2 |
| C2-C4-C5 | 123.1 |
| C2-C4-C9 | 121.7 |
| C5-C4-C9 | 115.2 |
| C4-C5-N6 | 125.8 |
| C5-N6-N7 | 118.4 |
| N6-N7-C8 | 119.7 |
| N7-C8-C9 | 124.3 |
| C8-C9-N10 | 121.6 |
| C8-C9-C4 | 116.6 |
| N10-C9-C4 | 121.7 |
| C9-N10-N11 | 120.8 |

**O=C(O)[C@@H]1N[C@@H](OC(F)(F)F)C[C@@H]1F**

| bond | length (Å) |
| --- | --- |
| O1=C2 | 1.200 |
| C2-O3 | 1.342 |
| C2-C4 | 1.509 |
| C4-N5 | 1.451 |
| N5-C6 | 1.435 |
| C6-O7 | 1.448 |
| O7-C8 | 1.337 |
| C8-F9 | 1.320 |
| C8-F10 | 1.342 |
| C8-F11 | 1.337 |
| C6-C12 | 1.525 |
| C12-C13 | 1.509 |
| C13-F14 | 1.392 |
| C13-C4 | 1.530 |
| O3-H15 | 0.966 |
| C4-H16 | 1.094 |
| N5-H17 | 1.009 |
| C6-H18 | 1.089 |
| C12-H19 | 1.090 |
| C12-H20 | 1.086 |
| C13-H21 | 1.087 |

| angle | value (degrees) |
| --- | --- |
| O1-C2-O3 | 124.1 |
| O1-C2-C4 | 124.9 |
| O3-C2-C4 | 111.0 |
| C2-C4-N5 | 111.5 |
| C2-C4-C13 | 111.7 |
| N5-C4-C13 | 105.5 |
| C4-N5-C6 | 110.3 |
| N5-C6-O7 | 112.1 |
| N5-C6-C12 | 105.7 |
| O7-C6-C12 | 106.3 |
| C6-O7-C8 | 115.2 |
| O7-C8-F9 | 108.6 |
| O7-C8-F10 | 112.3 |
| O7-C8-F11 | 113.0 |

**O=C(O)[C@@H]1N[C@@H](OC(F)(F)F)C[C@H]1F**

| bond | length (Å) |
| --- | --- |
| O1=C2 | 1.199 |
| C2-O3 | 1.334 |
| C2-C4 | 1.533 |
| C4-N5 | 1.471 |
| N5-C6 | 1.439 |
| C6-O7 | 1.450 |
| O7-C8 | 1.339 |
| C8-F9 | 1.317 |
| C8-F10 | 1.340 |
| C8-F11 | 1.340 |
| C6-C12 | 1.520 |
| C12-C13 | 1.518 |
| C13-F14 | 1.385 |
| C13-C4 | 1.528 |
| O3-H15 | 0.976 |
| C4-H16 | 1.089 |
| N5-H17 | 1.009 |
| C6-H18 | 1.087 |
| C12-H19 | 1.091 |
| C12-H20 | 1.085 |
| C13-H21 | 1.086 |

| angle | value (degrees) |
| --- | --- |
| O1-C2-O3 | 123.4 |
| O1-C2-C4 | 122.0 |
| O3-C2-C4 | 114.6 |
| C2-C4-N5 | 111.2 |
| C2-C4-C13 | 110.4 |
| N5-C4-C13 | 105.6 |
| C4-N5-C6 | 110.3 |
| N5-C6-O7 | 108.3 |
| N5-C6-C12 | 103.9 |
| O7-C6-C12 | 111.0 |
| C6-O7-C8 | 115.5 |
| O7-C8-F9 | 108.6 |
| O7-C8-F10 | 112.3 |
| O7-C8-F11 | 112.5 |